**Calculated electron affinities of radicals (isolated molecules, 298.15 K, from a machine-learned potential, ±0.4 kcal/mol)**

radical: anion, electron affinity (kcal/mol)
[NH]c1ccc(CCOC=O)cc1: [NH-]c1ccc(CCOC=O)cc1, 41.1
O=COCC[S]: O=COCC[S-], 55.8
O=C[CH]COC=O: O=C[CH-]COC=O, 58.2
[O]B(O)CCOC=O: O=COCCB([O-])O, 72.7